## Conformers, calculated (gas phase, atoms numbered as in the SMILES, hydrogens last, machine-learned potential, ±0.4 kJ/mol)

### CSc1cnccc1CNc1nnsn1

conformer	shape	energy above the lowest (kJ/mol)
1	C1-S2-C3-C4 75°; C7-C8-C9-N10 -116°; C8-C9-N10-C11 63°; C9-N10-C11-N12 -159°	0.0
2	C1-S2-C3-C4 51°; C7-C8-C9-N10 -109°; C8-C9-N10-C11 67°; C9-N10-C11-N12 25°	5.2
3	C1-S2-C3-C4 -95°; C7-C8-C9-N10 15°; C8-C9-N10-C11 80°; C9-N10-C11-N12 175°	7.0

### CSc1cnccc1OC(=O)C#Cc1ccco1

conformer	shape	energy above the lowest (kJ/mol)
1	C1-S2-C3-C4 73°; C7-C8-O9-C10 -113°; C8-O9-C10-O11 9°	0.0
2	C1-S2-C3-C4 -73°; C7-C8-O9-C10 113°; C8-O9-C10-O11 -9°	0.3
3	C1-S2-C3-C4 113°; C7-C8-O9-C10 101°; C8-O9-C10-O11 -7°	2.4
4	C1-S2-C3-C4 -112°; C7-C8-O9-C10 -104°; C8-O9-C10-O11 8°	3.6
5	C1-S2-C3-C4 123°; C7-C8-O9-C10 107°; C8-O9-C10-O11 169°	5.9

### CSc1cnccc1Sc1c(O)ccc2c1C[C@@H](N)[C@@H]2S(C)(=O)=O

conformer	shape	energy above the lowest (kJ/mol)
1	C1-S2-C3-C4 99°; C7-C8-S9-C10 0°; C8-S9-C10-C11 -98°; C10-C11-O12-H31 -2°; C17-C18-N19-H37 -179°	0.0
2	C1-S2-C3-C4 0°; C7-C8-S9-C10 -9°; C8-S9-C10-C11 -99°; C10-C11-O12-H31 1°; C17-C18-N19-H37 -63°	0.7
3	C1-S2-C3-C4 100°; C7-C8-S9-C10 0°; C8-S9-C10-C11 102°; C10-C11-O12-H31 0°; C17-C18-N19-H37 -60°	1.4
4	C1-S2-C3-C4 -77°; C7-C8-S9-C10 128°; C8-S9-C10-C11 120°; C10-C11-O12-H31 -12°; C17-C18-N19-H37 -177°	13.0
5	C1-S2-C3-C4 -100°; C7-C8-S9-C10 -128°; C8-S9-C10-C11 63°; C10-C11-O12-H31 8°; C17-C18-N19-H37 60°	14.3

### CSc1cnn([C@@H](C#N)CN)n1

conformer	shape	energy above the lowest (kJ/mol)
1	C1-S2-C3-C4 -175°; N5-N6-C7-C8 111°; N6-C7-C10-N11 56°; C7-C10-N11-H20 -63°	0.0
2	C1-S2-C3-C4 -176°; N5-N6-C7-C8 116°; N6-C7-C10-N11 -71°; C7-C10-N11-H20 52°	0.0
3	C1-S2-C3-C4 179°; N5-N6-C7-C8 -88°; N6-C7-C10-N11 60°; C7-C10-N11-H20 161°	0.5
4	C1-S2-C3-C4 177°; N5-N6-C7-C8 -66°; N6-C7-C10-N11 -71°; C7-C10-N11-H20 53°	1.4
5	C1-S2-C3-C4 179°; N5-N6-C7-C8 -75°; N6-C7-C10-N11 57°; C7-C10-N11-H20 57°	1.5

### CSc1cnnc(/C(=N\O)[N+](=O)[O-])c1Cl

conformer	shape	energy above the lowest (kJ/mol)
1	C1-S2-C3-C4 0°; N6-C7-C8-N9 -91°; C8-N9-O10-H20 180°; C7-C8-N11-O12 13°	0.0
2	C1-S2-C3-C4 -118°; N6-C7-C8-N9 -79°; C8-N9-O10-H20 179°; C7-C8-N11-O12 4°	10.8
3	C1-S2-C3-C4 117°; N6-C7-C8-N9 94°; C8-N9-O10-H20 180°; C7-C8-N11-O12 165°	11.0
4	C1-S2-C3-C4 -118°; N6-C7-C8-N9 103°; C8-N9-O10-H20 -180°; C7-C8-N11-O12 -20°	12.2
5	C1-S2-C3-C4 118°; N6-C7-C8-N9 -87°; C8-N9-O10-H20 179°; C7-C8-N11-O12 10°	12.2

### CSc1cnnc(C(=O)O[C@@](C)(C[C@@H](C)CCl)C(F)F)c1

conformer	shape	energy above the lowest (kJ/mol)
1	C1-S2-C3-C4 179°; N6-C7-C8-O9 -170°; C7-C8-O10-C11 -174°; C8-O10-C11-C12 63°; O10-C11-C13-C14 -28°	0.0
2	C1-S2-C3-C4 180°; N6-C7-C8-O9 -164°; C7-C8-O10-C11 -173°; C8-O10-C11-C12 -61°; O10-C11-C13-C14 65°	3.2
3	C1-S2-C3-C4 -1°; N6-C7-C8-O9 164°; C7-C8-O10-C11 177°; C8-O10-C11-C12 66°; O10-C11-C13-C14 58°	3.2
4	C1-S2-C3-C4 0°; N6-C7-C8-O9 -172°; C7-C8-O10-C11 -175°; C8-O10-C11-C12 58°; O10-C11-C13-C14 179°	16.7
5	C1-S2-C3-C4 178°; N6-C7-C8-O9 -177°; C7-C8-O10-C11 -178°; C8-O10-C11-C12 -59°; O10-C11-C13-C14 166°	17.0